Computed reaction thermochemistry (isolated molecules, 298.15 K, ±3 kJ/mol):

reaction: type; ΔH (kJ/mol); ΔG (kJ/mol); log10 K
COC(=O)C1CCC(NN)(NO)N1 + C ⇌ CC1CCC(NN)(NO)N1 + COC=O: exchange of groups with methane; 40.3; 29.4; -5.1
COC(=O)C1CCC(NN)(NO)N1 + O ⇌ CO + NNC1(NO)CCC(C(=O)O)N1: hydrolysis of the C(=O)-O bond; 21.4; 18.4; -3.2